Computed conformers (gas phase, atoms numbered as in the SMILES, hydrogens last, ±0.4 kJ/mol):

**C=C[C@@H](C=O)O[C@@H]1CCCO1**

conformer  shape                                                                     relative energy (kJ/mol)
1          C1-C2-C3-C4 -119°; C2-C3-C4-O5 -82°; C2-C3-O6-C7 162°; C3-O6-C7-C8 174°   0.00
2          C1-C2-C3-C4 -120°; C2-C3-C4-O5 -82°; C2-C3-O6-C7 161°; C3-O6-C7-C8 -180°  1.90
3          C1-C2-C3-C4 103°; C2-C3-C4-O5 101°; C2-C3-O6-C7 154°; C3-O6-C7-C8 166°    4.44
4          C1-C2-C3-C4 -16°; C2-C3-C4-O5 100°; C2-C3-O6-C7 151°; C3-O6-C7-C8 165°    9.26

**C=C[C@@H](C=O)O[C@H]1CCCO1**

conformer  shape                                                                     relative energy (kJ/mol)
1          C1-C2-C3-C4 -118°; C2-C3-C4-O5 -84°; C2-C3-O6-C7 161°; C3-O6-C7-C8 -180°  0.00
2          C1-C2-C3-C4 101°; C2-C3-C4-O5 117°; C2-C3-O6-C7 166°; C3-O6-C7-C8 -177°   1.48
3          C1-C2-C3-C4 -115°; C2-C3-C4-O5 -100°; C2-C3-O6-C7 175°; C3-O6-C7-C8 -61°  2.31
4          C1-C2-C3-C4 -123°; C2-C3-C4-O5 125°; C2-C3-O6-C7 163°; C3-O6-C7-C8 -179°  2.74
5          C1-C2-C3-C4 -19°; C2-C3-C4-O5 119°; C2-C3-O6-C7 162°; C3-O6-C7-C8 -178°   7.08

**CCc1ccc2cc(O)oc2c1**

conformer  shape                                relative energy (kJ/mol)
1          C1-C2-C3-C4 85°; C7-C8-O9-H21 -179°  0.00
2          C1-C2-C3-C4 88°; C7-C8-O9-H21 1°     3.89
3          C1-C2-C3-C4 10°; C7-C8-O9-H21 -179°  4.33

**C#C[C@@H]1COC[C@@H]2CCOC[C@@H]21**

conformer  shape                                                                                             relative energy (kJ/mol)
1          C2 on C3 equatorial; C8 on C7 equatorial; C11 on C12 axial; C6 on C7 axial; C3 on C12 equatorial  0.00
2          differs in other angles                                                                           17.69
3          differs in other angles                                                                           24.86

**C#C[C@@H]1COC[C@@H]2CCOC[C@H]21**

conformer  shape                    relative energy (kJ/mol)
1          differs in other angles  0.00
2          differs in other angles  3.60

**C#C[C@@H]1COC[C@H]2CCOC[C@H]21**

conformer  shape                    relative energy (kJ/mol)
1          differs in other angles  0.00
2          differs in other angles  8.82
3          differs in other angles  15.66
4          differs in other angles  20.11